Calculated conformers (isolated molecules, atoms numbered as in the SMILES, hydrogens last, from a machine-learned potential, ±0.004 eV)

Cc1ccc([C@@H](Nc2ncns2)C(F)F)cc1C(=O)OC(N)=O:

| conformer | shape | relative energy (eV) |
| --- | --- | --- |
| 1 | C4-C5-C6-N7 139°; C5-C6-N7-C8 -156°; C6-N7-C8-N9 -10°; C5-C6-C13-F14 -56°; C16-C17-C18-O19 -165°; hydrogen bond N22-H···O19 1.88 Å | 0.000 |
| 2 | C4-C5-C6-N7 -36°; C5-C6-N7-C8 -81°; C6-N7-C8-N9 8°; C5-C6-C13-F14 173°; C16-C17-C18-O19 -172°; hydrogen bond N22-H···O19 1.88 Å | 0.013 |
| 3 | C4-C5-C6-N7 141°; C5-C6-N7-C8 -71°; C6-N7-C8-N9 8°; C5-C6-C13-F14 67°; C16-C17-C18-O19 170°; hydrogen bond N22-H···O19 1.88 Å | 0.015 |
| 4 | C4-C5-C6-N7 62°; C5-C6-N7-C8 -157°; C6-N7-C8-N9 8°; C5-C6-C13-F14 57°; C16-C17-C18-O19 -21°; hydrogen bond N22-H···O19 1.88 Å | 0.090 |
| 5 | C4-C5-C6-N7 48°; C5-C6-N7-C8 66°; C6-N7-C8-N9 -6°; C5-C6-C13-F14 69°; C16-C17-C18-O19 -166°; hydrogen bond N22-H···O19 1.88 Å | 0.108 |

Cc1ccc([C@@](O)(NC(=O)C2CC2)c2ccccn2)cn1:

| conformer | shape | relative energy (eV) |
| --- | --- | --- |
| 1 | C4-C5-C6-O7 -10°; C5-C6-O7-H27 170°; C5-C6-N8-C9 -174°; C6-N8-C9-O10 11°; N8-C9-C11-C12 -145°; hydrogen bond O7-H···O10 1.91 Å | 0.000 |
| 2 | C4-C5-C6-O7 175°; C5-C6-O7-H27 172°; C5-C6-N8-C9 -176°; C6-N8-C9-O10 9°; N8-C9-C11-C12 -147°; hydrogen bond O7-H···O10 1.94 Å | 0.012 |
| 3 | C4-C5-C6-O7 17°; C5-C6-O7-H27 71°; C5-C6-N8-C9 -70°; C6-N8-C9-O10 -6°; N8-C9-C11-C12 32°; hydrogen bond O7-H···O10 1.93 Å | 0.014 |
| 4 | C4-C5-C6-O7 177°; C5-C6-O7-H27 170°; C5-C6-N8-C9 -179°; C6-N8-C9-O10 18°; N8-C9-C11-C12 53°; hydrogen bond O7-H···O10 1.92 Å | 0.109 |
| 5 | C4-C5-C6-O7 15°; C5-C6-O7-H27 172°; C5-C6-N8-C9 -45°; C6-N8-C9-O10 161°; N8-C9-C11-C12 -159°; hydrogen bond N8-H···N19 2.07 Å | 0.160 |

Cc1ccc(/C(O)=N\O)c(C)c1:

| conformer | shape | relative energy (eV) |
| --- | --- | --- |
| 1 | C4-C5-C6-O7 -57°; C5-C6-O7-H18 175°; C6-N8-O9-H19 -176° | 0.000 |
| 2 | C4-C5-C6-O7 62°; C5-C6-O7-H18 -176°; C6-N8-O9-H19 177° | 0.004 |
| 3 | C4-C5-C6-O7 -125°; C5-C6-O7-H18 -178°; C6-N8-O9-H19 177° | 0.010 |
| 4 | C4-C5-C6-O7 103°; C5-C6-O7-H18 -11°; C6-N8-O9-H19 180° | 0.161 |

Cc1ccc(C)c(/C=N\c2cccc3cccnc23)c1S:

| conformer | shape | relative energy (eV) |
| --- | --- | --- |
| 1 | C5-C7-C8-N9 61°; C8-N9-C10-C11 -127°; C7-C20-S21-H37 42° | 0.000 |
| 2 | C5-C7-C8-N9 120°; C8-N9-C10-C11 126°; C7-C20-S21-H37 -4° | 0.112 |

Cc1ccc(C)c(NC(=O)N[C@@H]2C[C@H](CO)CS2)c1:

| conformer | shape | relative energy (eV) |
| --- | --- | --- |
| 1 | C5-C7-N8-C9 -173°; C7-N8-C9-O10 5°; N8-C9-N11-C12 174°; C9-N11-C12-C13 -71°; C13-C14-C15-O16 -178° | 0.000 |
| 2 | C5-C7-N8-C9 -167°; C7-N8-C9-O10 2°; N8-C9-N11-C12 173°; C9-N11-C12-C13 -75°; C13-C14-C15-O16 -73°; hydrogen bond N11-H···O16 2.01 Å | 0.000 |
| 3 | C5-C7-N8-C9 174°; C7-N8-C9-O10 2°; N8-C9-N11-C12 -169°; C9-N11-C12-C13 -151°; C13-C14-C15-O16 61° | 0.009 |
| 4 | C5-C7-N8-C9 -169°; C7-N8-C9-O10 2°; N8-C9-N11-C12 30°; C9-N11-C12-C13 47°; C13-C14-C15-O16 66° | 0.019 |
| 5 | C5-C7-N8-C9 -160°; C7-N8-C9-O10 2°; N8-C9-N11-C12 33°; C9-N11-C12-C13 47°; C13-C14-C15-O16 178° | 0.020 |

Cc1ccc(/C=C/NCOc2nnsn2)c(C)c1:

| conformer | shape | relative energy (eV) |
| --- | --- | --- |
| 1 | C4-C5-C6-C7 -33°; C6-C7-N8-C9 1°; C7-N8-C9-O10 64°; N8-C9-O10-C11 65°; C9-O10-C11-N12 5° | 0.000 |
| 2 | C4-C5-C6-C7 28°; C6-C7-N8-C9 -149°; C7-N8-C9-O10 62°; N8-C9-O10-C11 65°; C9-O10-C11-N12 3° | 0.020 |
| 3 | C4-C5-C6-C7 -31°; C6-C7-N8-C9 -154°; C7-N8-C9-O10 63°; N8-C9-O10-C11 66°; C9-O10-C11-N12 2° | 0.030 |
| 4 | C4-C5-C6-C7 152°; C6-C7-N8-C9 -153°; C7-N8-C9-O10 62°; N8-C9-O10-C11 66°; C9-O10-C11-N12 2° | 0.080 |
| 5 | C4-C5-C6-C7 -34°; C6-C7-N8-C9 -159°; C7-N8-C9-O10 68°; N8-C9-O10-C11 -177°; C9-O10-C11-N12 178° | 0.101 |